A relaxed molecule: calculated positions (Å); atoms in no particular order

31
C15H15N
H -1.129 1.223 0.261
H -1.156 -4.013 -2.842
H 0.825 0.116 -1.807
H 2.158 3.444 -1.548
C 0.439 1.994 3.015
H -1.791 -0.732 0.803
C -1.298 -3.287 -2.054
C -0.588 -2.096 -2.056
C 0.523 2.458 -0.417
C -2.379 -2.616 0.001
H 0.029 2.788 2.405
H -0.029 1.807 3.971
N -3.542 -5.768 -1.000
H 0.110 -1.894 -2.856
C -2.202 -3.550 -1.025
H -0.073 3.359 -0.490
H 2.121 0.516 0.740
H -3.069 -2.831 0.803
C 1.748 2.599 0.475
C -0.765 -1.144 -1.047
H 2.328 1.638 -1.426
C -2.941 -4.777 -1.011
H 1.867 3.573 0.933
C -0.003 0.107 -1.107
H 1.860 0.490 3.263
C 1.899 2.541 -1.017
C -1.663 -1.432 -0.011
C 2.216 1.443 1.313
H 3.284 1.554 1.517
C 1.487 1.274 2.614
C -0.270 1.214 -0.402

Bonds of each atom but hydrogen, with their lengths:
C5: H11 1.082, H12 1.081, C30 1.333
C7: H2 1.081, C8 1.387, C15 1.395
C8: C7 1.387, H14 1.081, C20 1.398
C9: H16 1.083, C19 1.522, C26 1.503, C31 1.475
C10: C15 1.399, H18 1.080, C27 1.384
N13: C22 1.159
C15: C7 1.395, C10 1.399, C22 1.432
C19: C9 1.522, H23 1.083, C26 1.501, C28 1.503
C20: C8 1.398, C24 1.466, C27 1.401
C22: N13 1.159, C15 1.432
C24: H3 1.084, C20 1.466, C31 1.339
C26: H4 1.079, C9 1.503, C19 1.501, H21 1.080
C27: H6 1.081, C10 1.384, C20 1.401
C28: H17 1.094, C19 1.503, H29 1.093, C30 1.501
C30: C5 1.333, H25 1.084, C28 1.501
C31: H1 1.085, C9 1.475, C24 1.339

Double bonds: C5=C30, C24=C31
Triple bond: N13#C22
Aromatic bonds: C7:C8, C7:C15, C8:C20, C10:C15, C10:C27, C20:C27

SMILES: C=CC[C@H]1C[C@H]1/C=C/c1ccc(C#N)cc1

Atoms in the order of the SMILES: C5, C30, C28, C19, C26, C9, C31, C24, C20, C8, C7, C15, C22, N13, C10, C27